Calculated bond dissociation enthalpies (isolated molecules, 298.15 K, some bonds left out, ±0.5 kcal/mol)

**CC(=O)C=C(CC(C)=O)C1CC1**

bond: radicals formed | bond dissociation enthalpy (kcal/mol)
C-C: [CH2]C(=CC(C)=O)C1CC1 + acetyl radical (C[C]=O) | 70.2
C-H: CC(=O)[CH]C(=CC(C)=O)C1CC1 + hydrogen atom ([H]) | 85.7
C-C: CC(=O)C=C(C[C]=O)C1CC1 + methyl radical ([CH3]) | 85.8
C-C: methyl radical ([CH3]) + CC(=O)CC(=C[C]=O)C1CC1 | 86.0
C-C: CC(=O)C=[C]C1CC1 + [CH2]C(C)=O | 92.0
C-H: CC(=O)C=C(CC(C)=O)[C]1CC1 + hydrogen atom ([H]) | 92.0
C-H: [CH2]C(=O)C=C(CC(C)=O)C1CC1 + hydrogen atom ([H]) | 96.0
C-H: [CH2]C(=O)CC(=CC(C)=O)C1CC1 + hydrogen atom ([H]) | 97.4
C-C: acetyl radical (C[C]=O) + [CH]=C(CC(C)=O)C1CC1 | 98.5
C-H: CC(=O)C=C(CC(C)=O)C1[CH]C1 + hydrogen atom ([H]) | 108.8
C-C: CC(=O)C=[C]CC(C)=O + [CH]1CC1 | 109.5
C-H: CC(=O)[C]=C(CC(C)=O)C1CC1 + hydrogen atom ([H]) | 110.8

**N#Cc1ccc(C(=O)C(=O)c2ccncc2)cc1**

C-C: N#Cc1ccc([C]=O)cc1 + O=[C]c1ccncc1 | 73.2
C-C: N#Cc1ccc(C(=O)[C]=O)cc1 + [c]1ccncc1 | 93.2
C-C: N#Cc1cc[c]cc1 + O=[C]C(=O)c1ccncc1 | 94.5
C-H: N#Cc1ccc(C(=O)C(=O)c2c[c]ncc2)cc1 + hydrogen atom ([H]) | 107.9
C-H: N#Cc1ccc(C(=O)C(=O)c2[c]cncc2)cc1 + hydrogen atom ([H]) | 113.4
C-H: N#Cc1c[c]c(C(=O)C(=O)c2ccncc2)cc1 + hydrogen atom ([H]) | 113.5
C-H: N#Cc1[c]cc(C(=O)C(=O)c2ccncc2)cc1 + hydrogen atom ([H]) | 114.8
C-C: [C]#N + O=C(C(=O)c1ccncc1)c1cc[c]cc1 | 132.1

**CC(C)(C)n1cccn1**

C-C: methyl radical ([CH3]) + C[C](C)n1cccn1 | 82.9
C-N: tert-butyl radical (C[C](C)C) + C1=C[N]N=C1 | 95.6
C-H: [CH2]C(C)(C)n1cccn1 + hydrogen atom ([H]) | 103.0
C-H: CC(C)(C)n1cc[c]n1 + hydrogen atom ([H]) | 117.0
C-H: CC(C)(C)n1[c]ccn1 + hydrogen atom ([H]) | 118.4
C-H: CC(C)(C)n1c[c]cn1 + hydrogen atom ([H]) | 120.3

**COc1cnsc1NN**

N-N: COc1cnsc1[NH] + amino radical ([NH2]) | 46.5
C-O: methyl radical ([CH3]) + NNc1sncc1[O] | 51.7
N-H: COc1cnsc1[N]N + hydrogen atom ([H]) | 72.2
N-H: COc1cnsc1N[NH] + hydrogen atom ([H]) | 80.0
C-N: COc1[c]snc1 + [NH]N | 84.7
C-H: [CH2]Oc1cnsc1NN + hydrogen atom ([H]) | 97.5
C-O: methoxy radical (C[O]) + NNc1[c]cns1 | 100.9
C-H: COc1[c]nsc1NN + hydrogen atom ([H]) | 109.4

**CC=CO[Si](C)(C)C**

C-H: [CH2]C=CO[Si](C)(C)C + hydrogen atom ([H]) | 85.6
C-Si: CC=CO[Si](C)C + methyl radical ([CH3]) | 94.3
O-Si: CC=C[O] + C[Si](C)C | 96.3
C-H: [CH2][Si](C)(C)OC=CC + hydrogen atom ([H]) | 101.3
C-C: methyl radical ([CH3]) + [CH]=CO[Si](C)(C)C | 102.4
C-H: CC=[C]O[Si](C)(C)C + hydrogen atom ([H]) | 107.0
C-H: C[C]=CO[Si](C)(C)C + hydrogen atom ([H]) | 110.0
C-O: [CH]=CC + C[Si](C)(C)[O] | 110.5

**COC(=O)CSCCO**

C-S: [CH2]C(=O)OC + OCC[S] | 70.0
C-S: COC(=O)C[S] + [CH2]CO | 77.9
C-C: [CH2]SCC(=O)OC + [CH2]O | 82.4
C-O: methyl radical ([CH3]) + [O]C(=O)CSCCO | 83.8
C-C: CO[C]=O + [CH2]SCCO | 86.0
C-H: COC(=O)[CH]SCCO + hydrogen atom ([H]) | 88.8
C-H: COC(=O)CSC[CH]O + hydrogen atom ([H]) | 91.1
C-H: COC(=O)CS[CH]CO + hydrogen atom ([H]) | 94.4
C-O: [CH2]CSCC(=O)OC + hydroxyl radical ([OH]) | 96.3
C-H: [CH2]OC(=O)CSCCO + hydrogen atom ([H]) | 100.0
C-O: methoxy radical (C[O]) + O=[C]CSCCO | 100.9
O-H: COC(=O)CSCC[O] + hydrogen atom ([H]) | 107.7

**O=[N+]([O-])C1CNC2CCC2C1**

C-N: O=[N+][O-] + [CH]1CNC2CCC2C1 | 63.3
C-H: O=[N+]([O-])C1[CH]NC2CCC2C1 + hydrogen atom ([H]) | 89.4
C-H: O=[N+]([O-])[C]1CNC2CCC2C1 + hydrogen atom ([H]) | 94.3
C-H: O=[N+]([O-])C1CN[C]2CCC2C1 + hydrogen atom ([H]) | 95.5
N-H: O=[N+]([O-])C1C[N]C2CCC2C1 + hydrogen atom ([H]) | 95.7
C-H: O=[N+]([O-])C1[CH]C2CCC2NC1 + hydrogen atom ([H]) | 96.6
C-H: O=[N+]([O-])C1CNC2CC[C]2C1 + hydrogen atom ([H]) | 100.0
C-H: O=[N+]([O-])C1CNC2[CH]CC2C1 + hydrogen atom ([H]) | 101.1
C-H: O=[N+]([O-])C1CNC2C[CH]C2C1 + hydrogen atom ([H]) | 101.4

**CC(C)(C)C1CCN(C(C)(C)C)CC1**

C-N: CC(C)(C)C1CC[N]CC1 + tert-butyl radical (C[C](C)C) | 75.8
C-C: C[C](C)N1CCC(C(C)(C)C)CC1 + methyl radical ([CH3]) | 80.8
C-C: tert-butyl radical (C[C](C)C) + CC(C)(C)N1CC[CH]CC1 | 83.9
C-C: methyl radical ([CH3]) + C[C](C)C1CCN(C(C)(C)C)CC1 | 85.9
C-H: CC(C)(C)C1C[CH]N(C(C)(C)C)CC1 + hydrogen atom ([H]) | 91.2
C-H: CC(C)(C)[C]1CCN(C(C)(C)C)CC1 + hydrogen atom ([H]) | 97.5
C-H: CC(C)(C)C1[CH]CN(C(C)(C)C)CC1 + hydrogen atom ([H]) | 99.7
C-H: [CH2]C(C)(C)C1CCN(C(C)(C)C)CC1 + hydrogen atom ([H]) | 101.8